## Calculated enthalpies of homolysis (isolated molecules, 298.15 K, ±0.5 kcal/mol)

### CN=C(CCC(=O)O)OC

{"bond": "C-N", "radicals_formed": "methyl radical, [CH3] + COC(=[N])CCC(=O)O", "enthalpy_of_homolysis_kcal_per_mol": 79.0}
{"bond": "C-C", "radicals_formed": "CN=[C]OC + [CH2]CC(=O)O", "enthalpy_of_homolysis_kcal_per_mol": 93.5}
{"bond": "C-C", "radicals_formed": "[CH2]C(=NC)OC + [CH2]C(=O)O", "enthalpy_of_homolysis_kcal_per_mol": 79.3}
{"bond": "C-C", "radicals_formed": "[CH2]CC(=NC)OC + O=[C]O", "enthalpy_of_homolysis_kcal_per_mol": 93.8}
{"bond": "C-O", "radicals_formed": "CN=C(CC[C]=O)OC + hydroxyl radical, [OH]", "enthalpy_of_homolysis_kcal_per_mol": 109.8}
{"bond": "C-O", "radicals_formed": "CN=[C]CCC(=O)O + methoxy radical, C[O]", "enthalpy_of_homolysis_kcal_per_mol": 94.9}
{"bond": "C-O", "radicals_formed": "CN=C([O])CCC(=O)O + methyl radical, [CH3]", "enthalpy_of_homolysis_kcal_per_mol": 69.2}
{"bond": "C-H", "radicals_formed": "[CH2]N=C(CCC(=O)O)OC + hydrogen atom, [H]", "enthalpy_of_homolysis_kcal_per_mol": 89.8}
{"bond": "C-H", "radicals_formed": "CN=C([CH]CC(=O)O)OC + hydrogen atom, [H]", "enthalpy_of_homolysis_kcal_per_mol": 92.0}
{"bond": "C-H", "radicals_formed": "CN=C(C[CH]C(=O)O)OC + hydrogen atom, [H]", "enthalpy_of_homolysis_kcal_per_mol": 94.3}
{"bond": "O-H", "radicals_formed": "CN=C(CCC([O])=O)OC + hydrogen atom, [H]", "enthalpy_of_homolysis_kcal_per_mol": 109.9}
{"bond": "C-H", "radicals_formed": "[CH2]OC(CCC(=O)O)=NC + hydrogen atom, [H]", "enthalpy_of_homolysis_kcal_per_mol": 99.4}

### CC(C)c1ccc2ccc(C(F)(F)F)nc2c1

{"bond": "C-C", "radicals_formed": "methyl radical, [CH3] + C[CH]c1ccc2ccc(C(F)(F)F)nc2c1", "enthalpy_of_homolysis_kcal_per_mol": 75.8}
{"bond": "C-C", "radicals_formed": "isopropyl radical, C[CH]C + FC(F)(F)c1ccc2cc[c]cc2n1", "enthalpy_of_homolysis_kcal_per_mol": 101.7}
{"bond": "C-C", "radicals_formed": "CC(C)c1ccc2cc[c]nc2c1 + F[C](F)F", "enthalpy_of_homolysis_kcal_per_mol": 102.9}
{"bond": "C-F", "radicals_formed": "CC(C)c1ccc2ccc([C](F)F)nc2c1 + fluorine atom, [F]", "enthalpy_of_homolysis_kcal_per_mol": 117.8}
{"bond": "C-H", "radicals_formed": "[CH2]C(C)c1ccc2ccc(C(F)(F)F)nc2c1 + hydrogen atom, [H]", "enthalpy_of_homolysis_kcal_per_mol": 101.6}
{"bond": "C-H", "radicals_formed": "C[C](C)c1ccc2ccc(C(F)(F)F)nc2c1 + hydrogen atom, [H]", "enthalpy_of_homolysis_kcal_per_mol": 85.8}
{"bond": "C-H", "radicals_formed": "CC(C)c1[c]cc2ccc(C(F)(F)F)nc2c1 + hydrogen atom, [H]", "enthalpy_of_homolysis_kcal_per_mol": 112.2}
{"bond": "C-H", "radicals_formed": "CC(C)c1c[c]c2ccc(C(F)(F)F)nc2c1 + hydrogen atom, [H]", "enthalpy_of_homolysis_kcal_per_mol": 112.8}
{"bond": "C-H", "radicals_formed": "CC(C)c1ccc2[c]cc(C(F)(F)F)nc2c1 + hydrogen atom, [H]", "enthalpy_of_homolysis_kcal_per_mol": 113.0}
{"bond": "C-H", "radicals_formed": "CC(C)c1ccc2c[c]c(C(F)(F)F)nc2c1 + hydrogen atom, [H]", "enthalpy_of_homolysis_kcal_per_mol": 114.5}
{"bond": "C-H", "radicals_formed": "CC(C)c1[c]c2nc(C(F)(F)F)ccc2cc1 + hydrogen atom, [H]", "enthalpy_of_homolysis_kcal_per_mol": 115.0}

### C=CC1CC(S(C)(=O)=O)CCC1C=O

{"bond": "C-C", "radicals_formed": "vinyl radical, [CH]=C + CS(=O)(=O)C1C[CH]C(C=O)CC1", "enthalpy_of_homolysis_kcal_per_mol": 99.6}
{"bond": "C-S", "radicals_formed": "C=CC1C[CH]CCC1C=O + C[S](=O)=O", "enthalpy_of_homolysis_kcal_per_mol": 71.7}
{"bond": "C-S", "radicals_formed": "C=CC1CC([S](=O)=O)CCC1C=O + methyl radical, [CH3]", "enthalpy_of_homolysis_kcal_per_mol": 71.3}
{"bond": "C-C", "radicals_formed": "C=CC1[CH]CCC(S(C)(=O)=O)C1 + formyl radical, [CH]=O", "enthalpy_of_homolysis_kcal_per_mol": 82.3}
{"bond": "C-H", "radicals_formed": "[CH]=CC1CC(S(C)(=O)=O)CCC1C=O + hydrogen atom, [H]", "enthalpy_of_homolysis_kcal_per_mol": 110.9}
{"bond": "C-H", "radicals_formed": "C=[C]C1CC(S(C)(=O)=O)CCC1C=O + hydrogen atom, [H]", "enthalpy_of_homolysis_kcal_per_mol": 108.2}
{"bond": "C-H", "radicals_formed": "C=C[C]1CC(S(C)(=O)=O)CCC1C=O + hydrogen atom, [H]", "enthalpy_of_homolysis_kcal_per_mol": 83.8}
{"bond": "C-H", "radicals_formed": "C=CC1[CH]C(S(C)(=O)=O)CCC1C=O + hydrogen atom, [H]", "enthalpy_of_homolysis_kcal_per_mol": 101.5}
{"bond": "C-H", "radicals_formed": "C=CC1C[C](S(C)(=O)=O)CCC1C=O + hydrogen atom, [H]", "enthalpy_of_homolysis_kcal_per_mol": 97.6}
{"bond": "C-H", "radicals_formed": "[CH2]S(=O)(=O)C1CCC(C=O)C(C=C)C1 + hydrogen atom, [H]", "enthalpy_of_homolysis_kcal_per_mol": 104.3}
{"bond": "C-H", "radicals_formed": "C=CC1CC(S(C)(=O)=O)[CH]CC1C=O + hydrogen atom, [H]", "enthalpy_of_homolysis_kcal_per_mol": 101.6}
{"bond": "C-H", "radicals_formed": "C=CC1CC(S(C)(=O)=O)C[CH]C1C=O + hydrogen atom, [H]", "enthalpy_of_homolysis_kcal_per_mol": 99.9}
{"bond": "C-H", "radicals_formed": "C=CC1CC(S(C)(=O)=O)CC[C]1C=O + hydrogen atom, [H]", "enthalpy_of_homolysis_kcal_per_mol": 88.5}
{"bond": "C-H", "radicals_formed": "C=CC1CC(S(C)(=O)=O)CCC1[C]=O + hydrogen atom, [H]", "enthalpy_of_homolysis_kcal_per_mol": 90.3}

### CC(C)(C)CC(O)CF

{"bond": "C-C", "radicals_formed": "methyl radical, [CH3] + C[C](C)CC(O)CF", "enthalpy_of_homolysis_kcal_per_mol": 85.8}
{"bond": "C-C", "radicals_formed": "tert-butyl radical, C[C](C)C + [CH2]C(O)CF", "enthalpy_of_homolysis_kcal_per_mol": 86.0}
{"bond": "C-C", "radicals_formed": "[CH2]C(C)(C)C + O[CH]CF", "enthalpy_of_homolysis_kcal_per_mol": 85.8}
{"bond": "C-O", "radicals_formed": "CC(C)(C)C[CH]CF + hydroxyl radical, [OH]", "enthalpy_of_homolysis_kcal_per_mol": 95.2}
{"bond": "C-C", "radicals_formed": "CC(C)(C)C[CH]O + [CH2]F", "enthalpy_of_homolysis_kcal_per_mol": 88.4}
{"bond": "C-F", "radicals_formed": "[CH2]C(O)CC(C)(C)C + fluorine atom, [F]", "enthalpy_of_homolysis_kcal_per_mol": 114.4}
{"bond": "C-H", "radicals_formed": "[CH2]C(C)(C)CC(O)CF + hydrogen atom, [H]", "enthalpy_of_homolysis_kcal_per_mol": 102.6}
{"bond": "C-H", "radicals_formed": "CC(C)(C)[CH]C(O)CF + hydrogen atom, [H]", "enthalpy_of_homolysis_kcal_per_mol": 99.5}
{"bond": "C-H", "radicals_formed": "CC(C)(C)C[C](O)CF + hydrogen atom, [H]", "enthalpy_of_homolysis_kcal_per_mol": 93.1}
{"bond": "O-H", "radicals_formed": "CC(C)(C)CC([O])CF + hydrogen atom, [H]", "enthalpy_of_homolysis_kcal_per_mol": 107.2}
{"bond": "C-H", "radicals_formed": "CC(C)(C)CC(O)[CH]F + hydrogen atom, [H]", "enthalpy_of_homolysis_kcal_per_mol": 101.3}

### CC(=O)ON1CC(C)CC1=O

{"bond": "C-C", "radicals_formed": "methyl radical, [CH3] + CC1CC(=O)N(O[C]=O)C1", "enthalpy_of_homolysis_kcal_per_mol": 95.9}
{"bond": "C-O", "radicals_formed": "acetyl radical, C[C]=O + CC1CC(=O)N([O])C1", "enthalpy_of_homolysis_kcal_per_mol": 70.3}
{"bond": "N-O", "radicals_formed": "CC([O])=O + CC1C[N]C(=O)C1", "enthalpy_of_homolysis_kcal_per_mol": 60.2}
{"bond": "C-C", "radicals_formed": "CC(=O)ON1C[CH]CC1=O + methyl radical, [CH3]", "enthalpy_of_homolysis_kcal_per_mol": 89.2}
{"bond": "C-H", "radicals_formed": "[CH2]C(=O)ON1CC(C)CC1=O + hydrogen atom, [H]", "enthalpy_of_homolysis_kcal_per_mol": 99.0}
{"bond": "C-H", "radicals_formed": "CC(=O)ON1[CH]C(C)CC1=O + hydrogen atom, [H]", "enthalpy_of_homolysis_kcal_per_mol": 95.7}
{"bond": "C-H", "radicals_formed": "C[C]1CC(=O)N(OC(C)=O)C1 + hydrogen atom, [H]", "enthalpy_of_homolysis_kcal_per_mol": 97.0}
{"bond": "C-H", "radicals_formed": "[CH2]C1CC(=O)N(OC(C)=O)C1 + hydrogen atom, [H]", "enthalpy_of_homolysis_kcal_per_mol": 102.5}
{"bond": "C-H", "radicals_formed": "CC(=O)ON1CC(C)[CH]C1=O + hydrogen atom, [H]", "enthalpy_of_homolysis_kcal_per_mol": 95.8}

### C=CC=C(C(=C)C)C(=O)CN

{"bond": "C-C", "radicals_formed": "vinyl radical, [CH]=C + [CH]=C(C(=C)C)C(=O)CN", "enthalpy_of_homolysis_kcal_per_mol": 116.5}
{"bond": "C-C", "radicals_formed": "C=CC=[C]C(=O)CN + C=[C]C", "enthalpy_of_homolysis_kcal_per_mol": 108.9}
{"bond": "C-C", "radicals_formed": "C=[C]C(=CC=C)C(=O)CN + methyl radical, [CH3]", "enthalpy_of_homolysis_kcal_per_mol": 82.8}
{"bond": "C-C", "radicals_formed": "C=CC=[C]C(=C)C + NC[C]=O", "enthalpy_of_homolysis_kcal_per_mol": 84.9}
{"bond": "C-C", "radicals_formed": "C=CC=C([C]=O)C(=C)C + [CH2]N", "enthalpy_of_homolysis_kcal_per_mol": 75.1}
{"bond": "C-N", "radicals_formed": "[CH2]C(=O)C(=CC=C)C(=C)C + amino radical, [NH2]", "enthalpy_of_homolysis_kcal_per_mol": 79.9}
{"bond": "C-H", "radicals_formed": "[CH]=CC=C(C(=C)C)C(=O)CN + hydrogen atom, [H]", "enthalpy_of_homolysis_kcal_per_mol": 111.9}
{"bond": "C-H", "radicals_formed": "C=[C]C=C(C(=C)C)C(=O)CN + hydrogen atom, [H]", "enthalpy_of_homolysis_kcal_per_mol": 95.8}
{"bond": "C-H", "radicals_formed": "C=C[C]=C(C(=C)C)C(=O)CN + hydrogen atom, [H]", "enthalpy_of_homolysis_kcal_per_mol": 100.2}
{"bond": "C-H", "radicals_formed": "[CH]=C(C)C(=CC=C)C(=O)CN + hydrogen atom, [H]", "enthalpy_of_homolysis_kcal_per_mol": 111.9}
{"bond": "C-H", "radicals_formed": "[CH2]C(=C)C(=CC=C)C(=O)CN + hydrogen atom, [H]", "enthalpy_of_homolysis_kcal_per_mol": 88.1}
{"bond": "C-H", "radicals_formed": "C=CC=C(C(=C)C)C(=O)[CH]N + hydrogen atom, [H]", "enthalpy_of_homolysis_kcal_per_mol": 74.1}
{"bond": "N-H", "radicals_formed": "C=CC=C(C(=C)C)C(=O)C[NH] + hydrogen atom, [H]", "enthalpy_of_homolysis_kcal_per_mol": 100.1}

### CS(=O)(=O)C(Cc1ccccc1)c1ccccc1

{"bond": "C-S", "radicals_formed": "methyl radical, [CH3] + O=[S](=O)C(Cc1ccccc1)c1ccccc1", "enthalpy_of_homolysis_kcal_per_mol": 71.9}
{"bond": "C-S", "radicals_formed": "C[S](=O)=O + [CH](Cc1ccccc1)c1ccccc1", "enthalpy_of_homolysis_kcal_per_mol": 62.6}
{"bond": "C-C", "radicals_formed": "CS(=O)(=O)[CH]c1ccccc1 + benzyl radical, [CH2]c1ccccc1", "enthalpy_of_homolysis_kcal_per_mol": 70.4}
{"bond": "C-C", "radicals_formed": "[CH2]C(c1ccccc1)S(C)(=O)=O + phenyl radical, [c]1ccccc1", "enthalpy_of_homolysis_kcal_per_mol": 104.2}
{"bond": "C-C", "radicals_formed": "CS(=O)(=O)[CH]Cc1ccccc1 + phenyl radical, [c]1ccccc1", "enthalpy_of_homolysis_kcal_per_mol": 103.9}
{"bond": "C-H", "radicals_formed": "[CH2]S(=O)(=O)C(Cc1ccccc1)c1ccccc1 + hydrogen atom, [H]", "enthalpy_of_homolysis_kcal_per_mol": 104.6}
{"bond": "C-H", "radicals_formed": "CS(=O)(=O)[C](Cc1ccccc1)c1ccccc1 + hydrogen atom, [H]", "enthalpy_of_homolysis_kcal_per_mol": 92.2}
{"bond": "C-H", "radicals_formed": "CS(=O)(=O)C([CH]c1ccccc1)c1ccccc1 + hydrogen atom, [H]", "enthalpy_of_homolysis_kcal_per_mol": 89.5}
{"bond": "C-H", "radicals_formed": "CS(=O)(=O)C(Cc1[c]cccc1)c1ccccc1 + hydrogen atom, [H]", "enthalpy_of_homolysis_kcal_per_mol": 113.0}
{"bond": "C-H", "radicals_formed": "CS(=O)(=O)C(Cc1c[c]ccc1)c1ccccc1 + hydrogen atom, [H]", "enthalpy_of_homolysis_kcal_per_mol": 112.6}
{"bond": "C-H", "radicals_formed": "CS(=O)(=O)C(Cc1cc[c]cc1)c1ccccc1 + hydrogen atom, [H]", "enthalpy_of_homolysis_kcal_per_mol": 112.9}
{"bond": "C-H", "radicals_formed": "CS(=O)(=O)C(Cc1ccccc1)c1[c]cccc1 + hydrogen atom, [H]", "enthalpy_of_homolysis_kcal_per_mol": 112.9}
{"bond": "C-H", "radicals_formed": "CS(=O)(=O)C(Cc1ccccc1)c1c[c]ccc1 + hydrogen atom, [H]", "enthalpy_of_homolysis_kcal_per_mol": 112.9}
{"bond": "C-H", "radicals_formed": "CS(=O)(=O)C(Cc1ccccc1)c1cc[c]cc1 + hydrogen atom, [H]", "enthalpy_of_homolysis_kcal_per_mol": 113.0}